Calculated electron affinities of radicals (isolated molecules, 298.15 K, ±2 kJ/mol)

radical	anion	electron affinity (kJ/mol)
CC(C)CC=N[CH]S(C)(=O)=O	CC(C)CC=N[CH-]S(C)(=O)=O	208
[CH2]S(=O)(=O)CN=CCC(C)C	[CH2-]S(=O)(=O)CN=CCC(C)C	223